# Conformers, computed (gas phase, atoms numbered as in the SMILES, hydrogens last, machine-learned potential, ±0.1 kcal/mol)

## CC(=O)COC(=O)OCC1CC1

conformer	shape	energy above the lowest (kcal/mol)
1	C1-C2-C4-O5 0°; C2-C4-O5-C6 -82°; C4-O5-C6-O7 -1°; O5-C6-O8-C9 -178°; C6-O8-C9-C10 74°	0.00
2	C1-C2-C4-O5 0°; C2-C4-O5-C6 -82°; C4-O5-C6-O7 1°; O5-C6-O8-C9 177°; C6-O8-C9-C10 -93°	0.04
3	C1-C2-C4-O5 -173°; C2-C4-O5-C6 70°; C4-O5-C6-O7 8°; O5-C6-O8-C9 177°; C6-O8-C9-C10 -77°	0.06
4	C1-C2-C4-O5 -7°; C2-C4-O5-C6 84°; C4-O5-C6-O7 0°; O5-C6-O8-C9 -178°; C6-O8-C9-C10 77°	0.14
5	C1-C2-C4-O5 -14°; C2-C4-O5-C6 173°; C4-O5-C6-O7 -1°; O5-C6-O8-C9 -179°; C6-O8-C9-C10 76°	0.90

## CC(=O)COC(=O)OCCC#N

conformer	shape	energy above the lowest (kcal/mol)
1	C1-C2-C4-O5 177°; C2-C4-O5-C6 -71°; C4-O5-C6-O7 -8°; O5-C6-O8-C9 -178°; C6-O8-C9-C10 -80°	0.00
2	C1-C2-C4-O5 178°; C2-C4-O5-C6 -71°; C4-O5-C6-O7 -8°; O5-C6-O8-C9 -179°; C6-O8-C9-C10 -77°	0.11
3	C1-C2-C4-O5 -176°; C2-C4-O5-C6 71°; C4-O5-C6-O7 9°; O5-C6-O8-C9 179°; C6-O8-C9-C10 -179°	0.30
4	C1-C2-C4-O5 175°; C2-C4-O5-C6 -71°; C4-O5-C6-O7 -8°; O5-C6-O8-C9 179°; C6-O8-C9-C10 -178°	0.40
5	C1-C2-C4-O5 -2°; C2-C4-O5-C6 -81°; C4-O5-C6-O7 2°; O5-C6-O8-C9 -179°; C6-O8-C9-C10 -80°	0.55